## Computed conformers of COc1ccc([C@@H]2CCC=C[C@H]2NC(C)=O)cc1 (gas phase, atoms numbered as in the SMILES, hydrogens last, ±0.1 kcal/mol)

conformer: shape | energy above the lowest (kcal/mol)
- 1: C1-O2-C3-C4 179°; C5-C6-C7-C8 -96°; C11-C12-N13-C14 -120°; C12-N13-C14-C15 -176° | 0.00
- 2: C1-O2-C3-C4 -180°; C5-C6-C7-C8 78°; C11-C12-N13-C14 -121°; C12-N13-C14-C15 -173° | 0.22
- 3: C1-O2-C3-C4 -180°; C5-C6-C7-C8 -81°; C11-C12-N13-C14 -157°; C12-N13-C14-C15 -178° | 1.02
- 4: C1-O2-C3-C4 0°; C5-C6-C7-C8 50°; C11-C12-N13-C14 63°; C12-N13-C14-C15 175° | 1.44
- 5: C1-O2-C3-C4 180°; C5-C6-C7-C8 -132°; C11-C12-N13-C14 65°; C12-N13-C14-C15 172° | 1.55